**Calculated conformers (gas phase, atoms numbered as in the SMILES, hydrogens last, ±0.4 kJ/mol)**

CSc1nc(-c2ccccc2)co1

conformer: shape | energy above the lowest (kJ/mol)
- 1: C1-S2-C3-N4 0°; N4-C5-C6-C7 0° | 0.0
- 2: C1-S2-C3-N4 -179°; N4-C5-C6-C7 0° | 7.4

CSc1nc(Br)co1

conformer: shape; energy above the lowest (kJ/mol)
- 1: C1-S2-C3-N4 0°; 0.0
- 2: C1-S2-C3-N4 180°; 8.0